# Calculated isomers (isolated molecules, 298.15 K)

## C6H16N2 (±0.4 kcal/mol)

isomer: relative enthalpy (kcal/mol)
- CC(C)(C)CNCN: 0.0
- CC(C)CNCCN: 4.1
- CCCNCN(C)C: 14.6
- CN(C)CCN(C)C: 23.5

## C4H8N2O2 (±0.18 kcal/mol)

- CO[C@@H]1NC(=O)[C@@H]1N: 0.0
- CO[C@@H]1NC(=O)[C@H]1N: 0.8

## C10H11NOS (±0.2 kcal/mol)

- NC(=O)c1cccc(/C=C/CS)c1: 0.0
- NC(=O)c1cccc(/C=C\CS)c1: 0.9

## C9H17NO3 (±0.2 kcal/mol)

- COC(=O)[C@@H]1NCCCC[C@H]1OC: 0.0
- COC(=O)[C@@H]1NCCCC[C@@H]1OC: 0.0

## C15H23N3O (±0.3 kcal/mol)

- OCCc1nccnc1NC[C@@H]1CCC[C@H]2CC[C@H]21: 0.0
- OCCc1nccnc1NC[C@@H]1CCC[C@@H]2CC[C@@H]21: 0.8
- OCCc1nccnc1NC[C@@H]1CCC[C@@H]2CC[C@H]21: 2.3
- OCCc1nccnc1NC[C@@H]1CCC[C@H]2CC[C@@H]21: 6.5

## C7H11NO (±0.4 kcal/mol)

- N/C=C\[C@@H](C=O)C1CC1: 0.0
- N[C@@H](C=O)/C=C/C1CC1: 5.2
- C=CO[C@@H](C=C)/C=C\N: 11.4
- C#CC/C=C/[C@@H](O)CN: 18.9
- C#C/C=C/N(C)CCO: 24.9
- C#C[C@@H](O)/C=C/N(C)C: 29.9

## C13H22N2S2 (±0.3 kcal/mol)

- C1CCC(/N=N/[C@@H]2CS[C@H]3CCSC[C@@H]3C2)C1: 0.0
- C1CCC(/N=N/[C@@H]2CS[C@H]3CCSC[C@H]3C2)C1: 1.0
- C1CCC(/N=N/[C@@H]2CS[C@@H]3CCSC[C@@H]3C2)C1: 3.0
- C1CCC(/N=N/[C@@H]2CS[C@@H]3CCSC[C@H]3C2)C1: 5.2

## C7H12O2 (±0.19 kcal/mol)

- C=CCC/C(O)=C/OC: 0.0
- C=CCC/C(O)=C\OC: 4.2